# Bonds broken and formed (calculated, gas phase, 298.15 K, bond dissociation enthalpies in kJ/mol, ±2 kJ/mol)

methoxymethylcyclohexane (COCC1CCCCC1) + bromine (BrBr) -> COCC1CCC(Br)CC1 + hydrogen bromide (Br); broken C-H in methoxymethylcyclohexane (COCC1CCCCC1) 414.5, Br-Br in bromine (BrBr) 192.5; formed C-Br in COCC1CCC(Br)CC1 303.1, H-Br in hydrogen bromide (Br) 364.7; ΔH 607.0 - 667.8 = -60.8 kJ/mol

cyanocyclohexane (N#CC1CCCCC1) + hydrogen chloride (Cl) -> N#CC1CCCCC1Cl + hydrogen ([H][H]); broken C-H in cyanocyclohexane (N#CC1CCCCC1) 420.2, Cl-H in hydrogen chloride (Cl) 431.1; formed C-Cl in N#CC1CCCCC1Cl 357.2, H-H in hydrogen ([H][H]) 435.4; ΔH 851.3 - 792.6 = 58.7 kJ/mol